Isomers of C6H11FO3, calculated (gas phase, 298.15 K, ±0.5 kcal/mol):

| isomer | enthalpy above the lowest of these (kcal/mol) |
| --- | --- |
| O=C(O)CC[C@@H](CO)CF | 0.0 |
| CC(=O)O[C@@H](CO)CCF | 6.8 |
| COC[C@@H](F)CCC(=O)O | 7.8 |
| COC[C@@H](F)CC(=O)OC | 19.0 |
| COCC(=O)O[C@@H](C)CF | 20.5 |